Enthalpies of isomers, computed (isolated molecules, 298.15 K)

C12H15BrO2 (±3 kJ/mol):

{"isomer": "CC(=O)CCC[C@H](Br)Oc1ccccc1", "relative_enthalpy_kj_per_mol": 69}
{"isomer": "COC(=O)CC[C@H](Br)c1ccc(C)cc1", "relative_enthalpy_kj_per_mol": 9}
{"isomer": "CC(=O)OCC[C@H](Br)Cc1ccccc1", "relative_enthalpy_kj_per_mol": 6}
{"isomer": "CC(=O)OCC[C@H](Br)c1ccc(C)cc1", "relative_enthalpy_kj_per_mol": 0}

C5H7F3N2O2 (±2 kJ/mol):

{"isomer": "CN(/C=C/[N+](=O)[O-])CC(F)(F)F", "relative_enthalpy_kj_per_mol": 339}
{"isomer": "N#C[C@](O)(CN)COC(F)(F)F", "relative_enthalpy_kj_per_mol": 63}
{"isomer": "N#CCC[C@](N)(O)OC(F)(F)F", "relative_enthalpy_kj_per_mol": 0}

C13H23FN3O5P (±1.4 kJ/mol):

{"isomer": "CC(=O)[C@H]1C[C@H](P(C)C)[C@H](C(=O)[C@](O)(F)[C@@H]2N[C@@H](NN)CO2)O1", "relative_enthalpy_kj_per_mol": 11}
{"isomer": "CC(=O)[C@H]1C[C@H](P(C)C)[C@@H](C(=O)[C@@](O)(F)[C@H]2N[C@H](NN)CO2)O1", "relative_enthalpy_kj_per_mol": 5}
{"isomer": "CC(=O)[C@H]1C[C@H](P(C)C)[C@H](C(=O)[C@@](O)(F)[C@H]2N[C@H](NN)CO2)O1", "relative_enthalpy_kj_per_mol": 3}
{"isomer": "CC(=O)[C@H]1C[C@H](P(C)C)[C@H](C(=O)[C@@](O)(F)[C@H]2N[C@@H](NN)CO2)O1", "relative_enthalpy_kj_per_mol": 0}

C9H14ClNOS (±1 kJ/mol):

{"isomer": "COC[C@H](C)[C@H]1C[C@@H](SC#N)[C@H]1Cl", "relative_enthalpy_kj_per_mol": 16}
{"isomer": "COC[C@H](C)[C@H]1C[C@H](SC#N)[C@@H]1Cl", "relative_enthalpy_kj_per_mol": 13}
{"isomer": "COC[C@H](C)[C@H]1C[C@H](SC#N)[C@H]1Cl", "relative_enthalpy_kj_per_mol": 13}
{"isomer": "COC[C@H](C)[C@H]1C[C@@H](SC#N)[C@@H]1Cl", "relative_enthalpy_kj_per_mol": 0}

C12H12F3P (±3 kJ/mol):

{"isomer": "CP(C)C1=C[C@H]1c1ccc(C(F)(F)F)cc1", "relative_enthalpy_kj_per_mol": 70}
{"isomer": "CP(C)C#CCc1ccc(C(F)(F)F)cc1", "relative_enthalpy_kj_per_mol": 4}
{"isomer": "CP(C)CC#Cc1ccc(C(F)(F)F)cc1", "relative_enthalpy_kj_per_mol": 0}

C11H14O (±0.9 kJ/mol):

{"isomer": "C/C=C\\OCCc1ccccc1", "relative_enthalpy_kj_per_mol": 2}
{"isomer": "C/C=C/OCCc1ccccc1", "relative_enthalpy_kj_per_mol": 0}